**Geometry and vibrations (calculated, isolated molecules, Å, at the energy minimum)**

**CS[C@@H](CP(C)C)N=O, C5H12NOPS**

21
CS[C@@H](CP(C)C)N=O
C 0.128 1.341 2.849
N 0.643 -2.507 -0.552
H -0.296 -0.859 -4.148
H -2.168 1.239 1.095
H 1.028 0.932 3.307
H -1.534 2.884 0.899
C -1.413 1.845 0.592
C 0.159 -0.528 0.804
H 1.597 -0.638 -0.837
S -0.594 -0.609 -1.831
C 0.359 -1.034 -3.298
H -1.564 1.788 -0.484
H -0.738 0.772 3.192
H 0.827 -0.970 1.548
C 0.611 -1.015 -0.558
H 0.652 -2.081 -3.282
H -0.850 -0.887 1.021
H 0.023 2.374 3.180
H 1.239 -0.401 -3.380
O 1.602 -2.956 -1.139
P 0.290 1.309 1.019

Harmonic vibrations (cm^-1): 35, 68, 85, 113, 131, 170, 181, 197, 219, 226, 256, 292, 334, 358, 368, 566, 682, 704, 725, 742, 750, 813, 842, 898, 930, 960, 972, 984, 992, 1085, 1156, 1228, 1267, 1316, 1324, 1334, 1363, 1456, 1468, 1469, 1474, 1477, 1484, 1487, 1559, 3024, 3026, 3028, 3050, 3060, 3081, 3112, 3113, 3128, 3142, 3144, 3153
Zero-point energy: 440.2 kJ/mol
Entropy at 298.15 K (vibrations below 60 cm^-1 counted as 60): 464.9 J/(mol K)
Rotational constants (GHz): 1.948, 0.670, 0.540

**CS[C@@H](C[Si](C)(C)C)N=O, C6H15NOSSi**

25
CS[C@@H](C[Si](C)(C)C)N=O
H -0.482 -1.599 -2.539
H 1.044 -0.075 1.807
N -1.145 1.277 2.499
C 1.127 -2.929 -0.042
S 0.046 2.242 0.395
H -1.696 0.596 0.577
H -1.631 -1.549 -1.205
H -0.988 4.247 -0.270
H 3.008 -0.276 -0.407
H -0.980 -0.047 -1.871
H -1.856 3.550 1.109
H 0.269 -3.474 0.357
O -2.319 1.552 2.604
H 1.459 -3.444 -0.944
H 2.534 -0.812 -2.017
Si 0.692 -1.151 -0.411
H -0.345 -1.140 1.813
C -1.373 3.326 0.161
C -0.777 0.817 1.126
C 0.163 -0.366 1.228
C 2.185 -0.290 -1.124
H 1.960 0.740 -1.398
H -2.090 2.878 -0.524
H 1.932 -2.993 0.692
C -0.736 -1.079 -1.614

Harmonic vibrations (cm^-1): 33, 59, 76, 105, 111, 150, 154, 164, 170, 179, 194, 201, 216, 239, 241, 336, 359, 361, 548, 617, 655, 678, 703, 705, 715, 738, 757, 773, 826, 865, 878, 881, 951, 984, 989, 1069, 1156, 1215, 1265, 1287, 1289, 1296, 1327, 1363, 1454, 1458, 1462, 1462, 1470, 1473, 1474, 1479, 1488, 1558, 3020, 3024, 3027, 3028, 3047, 3052, 3074, 3106, 3108, 3109, 3110, 3112, 3125, 3140, 3151
Zero-point energy: 531.7 kJ/mol
Entropy at 298.15 K (vibrations below 60 cm^-1 counted as 60): 513.1 J/(mol K)
Rotational constants (GHz): 1.497, 0.569, 0.496

**CS[C@@H](Cc1ccc(C(F)(F)F)cc1)N=O, C10H10F3NOS**

26
CS[C@@H](Cc1ccc(C(F)(F)F)cc1)N=O
H -2.613 1.596 1.686
F -4.180 -0.022 2.642
C 0.392 0.322 0.746
C -1.801 0.892 1.593
C 0.281 -0.931 1.349
O -0.344 0.582 -2.912
C 2.491 -0.139 -4.026
H 2.356 -1.208 -3.881
C 1.416 0.283 -1.532
H -0.933 -2.247 2.532
H 3.333 0.033 -4.692
H 1.594 0.294 -4.464
H 1.817 1.734 -0.019
F -2.899 -0.472 4.310
F -3.405 -2.016 2.903
C -0.854 -1.275 2.069
C 1.609 0.665 -0.072
N 0.373 1.164 -2.130
C -3.099 -0.718 3.006
S 2.904 0.666 -2.470
C -1.895 -0.361 2.187
H -0.588 2.199 0.404
H 1.092 -1.642 1.258
C -0.660 1.228 0.874
H 2.482 0.135 0.309
H 1.131 -0.762 -1.668

Harmonic vibrations (cm^-1): 6, 29, 36, 44, 88, 100, 132, 165, 172, 183, 232, 271, 320, 341, 356, 362, 406, 418, 421, 506, 580, 585, 609, 630, 646, 735, 750, 760, 806, 827, 838, 858, 880, 977, 982, 988, 993, 1006, 1039, 1077, 1092, 1130, 1178, 1192, 1207, 1208, 1230, 1237, 1304, 1337, 1350, 1359, 1360, 1366, 1450, 1474, 1485, 1487, 1560, 1563, 1630, 1669, 3049, 3056, 3061, 3111, 3143, 3152, 3177, 3190, 3209, 3215
Zero-point energy: 492.8 kJ/mol
Entropy at 298.15 K (vibrations below 60 cm^-1 counted as 60): 533.6 J/(mol K)
Rotational constants (GHz): 1.354, 0.176, 0.171

**CSC[C@@H](C=O)N=O, C4H7NO2S**

15
CSC[C@@H](C=O)N=O
H -1.103 1.984 -0.574
H -0.887 -2.719 1.210
H -0.121 3.156 -1.466
C 0.027 -2.237 0.824
H 1.840 -0.826 -0.443
C -0.090 2.330 -0.759
H 1.343 0.363 0.749
O 1.117 -2.715 0.976
C -0.223 -0.930 0.070
C 1.042 -0.138 -0.171
S 0.937 1.057 -1.514
H 0.354 2.675 0.173
H -0.734 -1.200 -0.858
O -2.304 -0.642 0.883
N -1.198 -0.156 0.900

Harmonic vibrations (cm^-1): 30, 76, 108, 120, 170, 199, 229, 263, 335, 401, 577, 624, 728, 774, 814, 854, 933, 975, 994, 1039, 1114, 1202, 1227, 1275, 1339, 1367, 1400, 1454, 1476, 1486, 1571, 1787, 2962, 3048, 3050, 3060, 3125, 3140, 3148
Zero-point energy: 289.9 kJ/mol
Entropy at 298.15 K (vibrations below 60 cm^-1 counted as 60): 408.1 J/(mol K)
Rotational constants (GHz): 2.411, 1.157, 0.829

**CSC[C@@H](CF)N=O, C4H8FNOS**

16
CSC[C@@H](CF)N=O
H -1.536 -0.288 0.760
H 0.431 -0.929 -0.787
H -1.731 1.876 -2.366
N 0.516 -2.059 0.924
C -1.542 1.042 -1.695
C 0.524 -0.703 0.280
H 2.669 -0.887 0.194
O -0.318 -2.194 1.782
H -2.491 0.592 -1.414
C 1.919 -0.155 0.490
H -0.925 0.313 -2.215
C -0.576 0.226 0.754
H -0.376 0.552 1.773
S -0.712 1.721 -0.248
F 2.102 0.123 1.835
H 2.046 0.770 -0.069

Harmonic vibrations (cm^-1): 43, 72, 80, 143, 162, 202, 227, 263, 320, 389, 593, 649, 736, 778, 829, 867, 912, 975, 996, 1019, 1088, 1146, 1216, 1228, 1281, 1311, 1361, 1372, 1415, 1468, 1479, 1490, 1507, 1603, 3043, 3045, 3075, 3079, 3129, 3134, 3140, 3146
Zero-point energy: 323.1 kJ/mol
Entropy at 298.15 K (vibrations below 60 cm^-1 counted as 60): 410.8 J/(mol K)
Rotational constants (GHz): 2.446, 1.076, 0.875

**CSC[C@@H](N=O)OC(C)=O, C5H9NO3S**

19
CSC[C@@H](N=O)OC(C)=O
N -2.477 0.258 -0.744
C 2.206 1.299 -0.576
O -2.590 -0.924 -0.925
S 0.900 2.508 -0.289
C 0.251 -2.451 1.177
O -1.541 -1.016 1.912
O -0.325 -0.442 0.104
H 3.134 1.777 -0.271
H 2.051 0.398 0.007
H 0.101 -3.033 0.270
C -0.652 -1.260 1.145
C -1.178 0.653 -0.089
H 2.267 1.053 -1.634
H 1.290 -2.129 1.200
H 0.023 -3.052 2.049
H -1.248 2.428 -1.249
H -0.220 1.172 -1.938
C -0.517 1.658 -1.008
H -1.474 1.101 0.860

Harmonic vibrations (cm^-1): 35, 61, 66, 84, 103, 128, 160, 193, 212, 265, 328, 377, 412, 449, 591, 639, 721, 773, 795, 813, 827, 942, 970, 982, 1027, 1067, 1072, 1163, 1191, 1253, 1265, 1310, 1360, 1379, 1413, 1453, 1473, 1479, 1487, 1494, 1614, 1824, 3052, 3058, 3066, 3092, 3124, 3142, 3142, 3163, 3185
Zero-point energy: 378.5 kJ/mol
Entropy at 298.15 K (vibrations below 60 cm^-1 counted as 60): 461.1 J/(mol K)
Rotational constants (GHz): 1.592, 0.789, 0.611